Enthalpies of homolysis, calculated (isolated molecules, 298.15 K, some bonds left out, ±0.5 kcal/mol)

CCN=CCC(=O)OC

| bond | radicals formed | enthalpy of homolysis (kcal/mol) |
| --- | --- | --- |
| C-H | [CH2]CN=CCC(=O)OC + hydrogen atom ([H]) | 102.3 |
| C-O | CCN=CC[C]=O + methoxy radical (C[O]) | 100.4 |
| C-H | [CH2]OC(=O)CC=NCC + hydrogen atom ([H]) | 99.6 |
| C-H | CCN=[C]CC(=O)OC + hydrogen atom ([H]) | 98.4 |
| C-O | CCN=CCC([O])=O + methyl radical ([CH3]) | 88.4 |
| C-H | CCN=C[CH]C(=O)OC + hydrogen atom ([H]) | 85.9 |
| C-H | C[CH]N=CCC(=O)OC + hydrogen atom ([H]) | 85.8 |
| C-C | [CH]=NCC + [CH2]C(=O)OC | 85.5 |
| C-C | [CH2]C=NCC + CO[C]=O | 81.9 |
| C-C | methyl radical ([CH3]) + [CH2]N=CCC(=O)OC | 78.8 |
| C-N | ethyl radical ([CH2]C) + COC(=O)CC=[N] | 75.8 |

CC(=O)Oc1cc(C)cc(C(N)=O)c1

| bond | radicals formed | enthalpy of homolysis (kcal/mol) |
| --- | --- | --- |
| C-H | CC(=O)Oc1[c]c(C)cc(C(N)=O)c1 + hydrogen atom ([H]) | 114.1 |
| C-H | CC(=O)Oc1cc(C)[c]c(C(N)=O)c1 + hydrogen atom ([H]) | 111.9 |
| C-H | CC(=O)Oc1[c]c(C(N)=O)cc(C)c1 + hydrogen atom ([H]) | 111.2 |
| N-H | CC(=O)Oc1cc(C)cc(C([NH])=O)c1 + hydrogen atom ([H]) | 111.0 |
| C-C | CC(=O)Oc1c[c]cc(C(N)=O)c1 + methyl radical ([CH3]) | 103.9 |
| C-C | CC(=O)Oc1c[c]cc(C)c1 + N[C]=O | 101.2 |
| C-O | CC([O])=O + Cc1c[c]cc(C(N)=O)c1 | 100.5 |
| C-N | CC(=O)Oc1cc(C)cc([C]=O)c1 + amino radical ([NH2]) | 98.7 |
| C-H | [CH2]C(=O)Oc1cc(C)cc(C(N)=O)c1 + hydrogen atom ([H]) | 98.4 |
| C-C | methyl radical ([CH3]) + Cc1cc(O[C]=O)cc(C(N)=O)c1 | 93.9 |
| C-H | [CH2]c1cc(OC(C)=O)cc(C(N)=O)c1 + hydrogen atom ([H]) | 90.7 |
| C-O | acetyl radical (C[C]=O) + Cc1cc([O])cc(C(N)=O)c1 | 76.5 |

CCCCCO[N+](=O)[O-]

| bond | radicals formed | enthalpy of homolysis (kcal/mol) |
| --- | --- | --- |
| C-H | [CH2]CCCCO[N+](=O)[O-] + hydrogen atom ([H]) | 101.5 |
| C-H | CCC[CH]CO[N+](=O)[O-] + hydrogen atom ([H]) | 99.8 |
| C-H | CC[CH]CCO[N+](=O)[O-] + hydrogen atom ([H]) | 99.3 |
| C-H | C[CH]CCCO[N+](=O)[O-] + hydrogen atom ([H]) | 98.9 |
| C-C | [CH2]CCC + [CH2]O[N+](=O)[O-] | 90.5 |
| C-C | [CH2]CC + [CH2]CO[N+](=O)[O-] | 90.3 |
| C-C | methyl radical ([CH3]) + [CH2]CCCO[N+](=O)[O-] | 89.5 |
| C-C | ethyl radical ([CH2]C) + [CH2]CCO[N+](=O)[O-] | 89.1 |
| C-O | [CH2]CCCC + [O][N+](=O)[O-] | 83.7 |
| N-O | CCCCC[O] + O=[N+][O-] | 41.8 |

N#CC1CC(S)CO1

| bond | radicals formed | enthalpy of homolysis (kcal/mol) |
| --- | --- | --- |
| C-C | [C]#N + SC1C[CH]OC1 | 111.7 |
| C-H | N#CC1[CH]C(S)CO1 + hydrogen atom ([H]) | 98.3 |
| C-H | N#CC1CC(S)[CH]O1 + hydrogen atom ([H]) | 94.0 |
| C-H | N#CC1C[C](S)CO1 + hydrogen atom ([H]) | 92.8 |
| S-H | N#CC1CC([S])CO1 + hydrogen atom ([H]) | 88.0 |
| C-H | N#C[C]1CC(S)CO1 + hydrogen atom ([H]) | 85.2 |
| C-S | N#CC1C[CH]CO1 + sulfanyl radical ([SH]) | 72.0 |

Cc1nccn1C(F)F

| bond | radicals formed | enthalpy of homolysis (kcal/mol) |
| --- | --- | --- |
| C-H | Cc1nc[c]n1C(F)F + hydrogen atom ([H]) | 121.3 |
| C-F | Cc1nccn1[CH]F + fluorine atom ([F]) | 118.9 |
| C-H | Cc1n[c]cn1C(F)F + hydrogen atom ([H]) | 118.0 |
| C-C | methyl radical ([CH3]) + FC(F)n1[c]ncc1 | 110.3 |
| C-H | Cc1nccn1[C](F)F + hydrogen atom ([H]) | 102.0 |
| C-H | [CH2]c1nccn1C(F)F + hydrogen atom ([H]) | 90.3 |
| C-N | CC1=NC=C[N]1 + F[CH]F | 83.5 |

OC1C2C=CC12

| bond | radicals formed | enthalpy of homolysis (kcal/mol) |
| --- | --- | --- |
| C-H | OC1[C]2C=CC21 + hydrogen atom ([H]) | 110.5 |
| C-H | OC1C2[C]=CC12 + hydrogen atom ([H]) | 109.9 |
| C-O | hydroxyl radical ([OH]) + [CH]1C2C=CC12 | 101.8 |
| C-H | O[C]1C2C=CC12 + hydrogen atom ([H]) | 101.4 |

O=C(O)c1cc(C2CC2)n[nH]1

| bond | radicals formed | enthalpy of homolysis (kcal/mol) |
| --- | --- | --- |
| C-H | O=C(O)c1[c]c(C2CC2)n[nH]1 + hydrogen atom ([H]) | 121.3 |
| C-C | O=C(O)c1c[c]n[nH]1 + [CH]1CC1 | 119.5 |
| C-C | O=[C]O + [c]1cc(C2CC2)n[nH]1 | 114.1 |
| O-H | [O]C(=O)c1cc(C2CC2)n[nH]1 + hydrogen atom ([H]) | 111.8 |
| C-O | O=[C]c1cc(C2CC2)n[nH]1 + hydroxyl radical ([OH]) | 110.5 |
| C-H | O=C(O)c1cc(C2[CH]C2)n[nH]1 + hydrogen atom ([H]) | 108.8 |
| N-H | O=C(O)C1=CC(C2CC2)=N[N]1 + hydrogen atom ([H]) | 105.8 |
| C-H | O=C(O)c1cc([C]2CC2)n[nH]1 + hydrogen atom ([H]) | 101.6 |

C=CCS(=O)(=O)NCBr

| bond | radicals formed | enthalpy of homolysis (kcal/mol) |
| --- | --- | --- |
| C-H | [CH]=CCS(=O)(=O)NCBr + hydrogen atom ([H]) | 112.1 |
| C-H | C=[C]CS(=O)(=O)NCBr + hydrogen atom ([H]) | 109.8 |
| N-H | C=CCS(=O)(=O)[N]CBr + hydrogen atom ([H]) | 105.0 |
| C-C | vinyl radical ([CH]=C) + [CH2]S(=O)(=O)NCBr | 102.8 |
| C-H | C=CCS(=O)(=O)N[CH]Br + hydrogen atom ([H]) | 96.8 |
| C-N | C=CCS([NH])(=O)=O + [CH2]Br | 89.3 |
| C-H | C=C[CH]S(=O)(=O)NCBr + hydrogen atom ([H]) | 89.0 |
| N-S | C=CC[S](=O)=O + [NH]CBr | 75.0 |
| C-Br | [CH2]NS(=O)(=O)CC=C + bromine atom ([Br]) | 66.0 |
| C-S | allyl radical ([CH2]C=C) + O=[S](=O)NCBr | 61.1 |